## Electron affinities of radicals, computed (isolated molecules, 298.15 K, machine-learned potential, ±0.5 kcal/mol)

| radical | anion | electron affinity (kcal/mol) |
| --- | --- | --- |
| [C]#Cc1cnc(OC)cn1 | [C-]#Cc1cnc(OC)cn1 | 77.8 |